Calculated bond strengths (isolated molecules, 298.15 K, ±2 kJ/mol):

CC(C)C1CCCCC1CO:

bond: radicals formed | bond dissociation enthalpy (kJ/mol)
- O-H: CC(C)C1CCCCC1C[O] + [H] (hydrogen atom) | 436
- C-H: [CH2]C(C)C1CCCCC1CO + [H] (hydrogen atom) | 423
- C-H: CC(C)C1CCC[CH]C1CO + [H] (hydrogen atom) | 416
- C-H: CC(C)C1C[CH]CCC1CO + [H] (hydrogen atom) | 414
- C-H: CC(C)C1CC[CH]CC1CO + [H] (hydrogen atom) | 414
- C-H: CC(C)C1[CH]CCCC1CO + [H] (hydrogen atom) | 412
- C-H: CC(C)C1CCCC[C]1CO + [H] (hydrogen atom) | 410
- C-H: CC(C)[C]1CCCCC1CO + [H] (hydrogen atom) | 406
- C-H: C[C](C)C1CCCCC1CO + [H] (hydrogen atom) | 397
- C-H: CC(C)C1CCCCC1[CH]O + [H] (hydrogen atom) | 396
- C-O: [CH2]C1CCCCC1C(C)C + [OH] (hydroxyl radical) | 392
- C-C: [CH3] (methyl radical) + C[CH]C1CCCCC1CO | 361
- C-C: C[CH]C (isopropyl radical) + OCC1[CH]CCCC1 | 353
- C-C: CC(C)C1[CH]CCCC1 + [CH2]O | 352

CC(C)C1CCCCC1N(C)C:

- C-H: [CH2]C(C)C1CCCCC1N(C)C + [H] (hydrogen atom) | 422
- C-H: CC(C)C1C[CH]CCC1N(C)C + [H] (hydrogen atom) | 414
- C-H: CC(C)C1CCC[CH]C1N(C)C + [H] (hydrogen atom) | 414
- C-H: CC(C)C1CC[CH]CC1N(C)C + [H] (hydrogen atom) | 413
- C-H: CC(C)C1[CH]CCCC1N(C)C + [H] (hydrogen atom) | 412
- C-H: CC(C)[C]1CCCCC1N(C)C + [H] (hydrogen atom) | 405
- C-H: C[C](C)C1CCCCC1N(C)C + [H] (hydrogen atom) | 399
- C-H: CC(C)C1CCCC[C]1N(C)C + [H] (hydrogen atom) | 398
- C-H: [CH2]N(C)C1CCCCC1C(C)C + [H] (hydrogen atom) | 380
- C-C: [CH3] (methyl radical) + C[CH]C1CCCCC1N(C)C | 365
- C-C: C[CH]C (isopropyl radical) + CN(C)C1[CH]CCCC1 | 356
- C-N: CC(C)C1[CH]CCCC1 + C[N]C | 323
- C-N: C[N]C1CCCCC1C(C)C + [CH3] (methyl radical) | 318